**Bond lengths and angles (computed, gas phase, atoms numbered as in the SMILES, hydrogens last)**

O=S(=O)(N[C@@H]1CN[C@H]2CCCC[C@@H]2C1)c1cccnc1:

bond	length (Å)
O1=S2	1.426
S2=O3	1.425
S2-N4	1.624
N4-C5	1.465
C5-C6	1.531
C6-N7	1.453
N7-C8	1.460
C8-C9	1.520
C9-C10	1.525
C10-C11	1.525
C11-C12	1.525
C12-C13	1.525
C13-C14	1.524
S2-C15	1.765
C15:C16	1.390
C16:C17	1.386
C17:C18	1.392
C18:N19	1.335
N19:C20	1.335
C14-C5	1.521
C20:C15	1.392
C13-C8	1.532
N4-H21	1.010
C5-H22	1.093
C6-H23	1.091
C6-H24	1.096
N7-H25	1.014
C8-H26	1.099
C9-H27	1.090
C9-H28	1.096
C10-H29	1.094
C10-H30	1.090
C11-H31	1.091
C11-H32	1.094
C12-H33	1.096
C12-H34	1.092
C13-H35	1.099
C14-H36	1.096
C14-H37	1.091
C16-H38	1.081
C17-H39	1.080
C18-H40	1.082
C20-H41	1.082

angle	value (degrees)
O1-S2-O3	122.7
O1-S2-N4	105.8
O1-S2-C15	107.6
O3-S2-N4	107.3
O3-S2-C15	106.4
N4-S2-C15	106.2
S2-N4-C5	121.1
N4-C5-C6	111.0
N4-C5-C14	110.6
C6-C5-C14	110.5
C5-C6-N7	114.0
C6-N7-C8	112.7
N7-C8-C9	110.1
N7-C8-C13	113.2

O=S(=O)(N[C@@H]1CN[C@H]2CCCC[C@H]2C1)c1cccnc1:

bond	length (Å)
O1=S2	1.429
S2=O3	1.428
S2-N4	1.631
N4-C5	1.465
C5-C6	1.527
C6-N7	1.454
N7-C8	1.464
C8-C9	1.524
C9-C10	1.526
C10-C11	1.525
C11-C12	1.525
C12-C13	1.529
C13-C14	1.529
S2-C15	1.761
C15:C16	1.391
C16:C17	1.384
C17:C18	1.394
C18:N19	1.334
N19:C20	1.337
C14-C5	1.524
C20:C15	1.390
C13-C8	1.538
N4-H21	1.012
C5-H22	1.092
C6-H23	1.096
C6-H24	1.090
N7-H25	1.013
C8-H26	1.096
C9-H27	1.093
C9-H28	1.090
C10-H29	1.091
C10-H30	1.094
C11-H31	1.094
C11-H32	1.091
C12-H33	1.095
C12-H34	1.092
C13-H35	1.096
C14-H36	1.096
C14-H37	1.091
C16-H38	1.081
C17-H39	1.080
C18-H40	1.082
C20-H41	1.081

angle	value (degrees)
O1-S2-O3	121.4
O1-S2-N4	110.9
O1-S2-C15	106.4
O3-S2-N4	105.5
O3-S2-C15	108.6
N4-S2-C15	102.4
S2-N4-C5	119.9
N4-C5-C6	109.1
N4-C5-C14	112.6
C6-C5-C14	110.4
C5-C6-N7	113.4
C6-N7-C8	112.4
N7-C8-C9	110.3
N7-C8-C13	113.2

CN(CCCCO)[C@@H]1C[C@@H](Cl)C[C@H]1CC[C@H]1CC[C@H](P(C)C)NC1:

bond	length (Å)
C1-N2	1.456
N2-C3	1.463
C3-C4	1.527
C4-C5	1.524
C5-C6	1.512
C6-O7	1.422
N2-C8	1.469
C8-C9	1.543
C9-C10	1.518
C10-Cl11	1.786
C10-C12	1.512
C12-C13	1.534
C13-C14	1.523
C14-C15	1.523
C15-C16	1.526
C16-C17	1.527
C17-C18	1.527
C18-C19	1.528
C19-P20	1.853
P20-C21	1.838
P20-C22	1.834
C19-N23	1.464
N23-C24	1.459
C13-C8	1.557
C24-C16	1.528
C1-H25	1.102
C1-H26	1.086
C1-H27	1.087
C3-H28	1.103
C3-H29	1.088
C4-H30	1.090
C4-H31	1.093
C5-H32	1.091
C5-H33	1.090
C6-H34	1.093
C6-H35	1.096
O7-H36	0.958
C8-H37	1.104
C9-H38	1.091
C9-H39	1.085
C10-H40	1.088
C12-H41	1.094
C12-H42	1.088
C13-H43	1.093
C14-H44	1.091
C14-H45	1.095
C15-H46	1.094
C15-H47	1.096
C16-H48	1.098
C17-H49	1.096
C17-H50	1.091
C18-H51	1.092
C18-H52	1.095
C19-H53	1.098
C21-H54	1.090
C21-H55	1.092
C21-H56	1.088
C22-H57	1.091
C22-H58	1.090
C22-H59	1.088
N23-H60	1.015
C24-H61	1.095
C24-H62	1.091

angle	value (degrees)
C1-N2-C3	108.4
C1-N2-C8	111.6
C3-N2-C8	110.4
N2-C3-C4	113.6
C3-C4-C5	114.2
C4-C5-C6	113.1
C5-C6-O7	107.6
N2-C8-C9	111.8
N2-C8-C13	112.3
C9-C8-C13	104.8
C8-C9-C10	104.2
C9-C10-Cl11	112.7
C9-C10-C12	103.1
Cl11-C10-C12	113.6

CN(CCCCO)[C@@H]1C[C@H](Cl)C[C@@H]1CC[C@@H]1CC[C@H](P(C)C)NC1:

bond	length (Å)
C1-N2	1.456
N2-C3	1.463
C3-C4	1.520
C4-C5	1.523
C5-C6	1.517
C6-O7	1.419
N2-C8	1.470
C8-C9	1.534
C9-C10	1.537
C10-Cl11	1.798
C10-C12	1.530
C12-C13	1.532
C13-C14	1.522
C14-C15	1.531
C15-C16	1.526
C16-C17	1.527
C17-C18	1.525
C18-C19	1.531
C19-P20	1.867
P20-C21	1.834
P20-C22	1.839
C19-N23	1.467
N23-C24	1.463
C13-C8	1.548
C24-C16	1.529
C1-H25	1.087
C1-H26	1.086
C1-H27	1.101
C3-H28	1.088
C3-H29	1.103
C4-H30	1.092
C4-H31	1.092
C5-H32	1.095
C5-H33	1.092
C6-H34	1.095
C6-H35	1.089
O7-H36	0.959
C8-H37	1.100
C9-H38	1.091
C9-H39	1.085
C10-H40	1.086
C12-H41	1.089
C12-H42	1.090
C13-H43	1.097
C14-H44	1.093
C14-H45	1.092
C15-H46	1.094
C15-H47	1.093
C16-H48	1.098
C17-H49	1.092
C17-H50	1.094
C18-H51	1.092
C18-H52	1.095
C19-H53	1.095
C21-H54	1.088
C21-H55	1.092
C21-H56	1.089
C22-H57	1.092
C22-H58	1.090
C22-H59	1.089
N23-H60	1.013
C24-H61	1.091
C24-H62	1.094

angle	value (degrees)
C1-N2-C3	109.0
C1-N2-C8	114.5
C3-N2-C8	110.2
N2-C3-C4	113.3
C3-C4-C5	111.8
C4-C5-C6	112.0
C5-C6-O7	113.0
N2-C8-C9	114.8
N2-C8-C13	111.5
C9-C8-C13	100.2
C8-C9-C10	106.4
C9-C10-Cl11	112.8
C9-C10-C12	105.5
Cl11-C10-C12	111.7